## Bonds broken and formed, calculated (isolated molecules, 298.15 K, bond dissociation enthalpies in kcal/mol, ±0.4 kcal/mol)

CC(O)(O)C#N + Br (hydrogen bromide) -> N#CC(O)(O)CBr + [H][H] (hydrogen): ΔH 16.1 kcal/mol
  broken: C-H in CC(O)(O)C#N 104.2, Br-H in Br (hydrogen bromide) 87.2
  formed: C-Br in N#CC(O)(O)CBr 71.2, H-H in [H][H] (hydrogen) 104.1